**Vibrations (calculated, isolated molecules, harmonic)**

CCC(C)(C)[C@@]1([Si](C)(C)C)CC[C@H](C#N)[C@H](N)S1, C14H28N2SSi

Vibrational wavenumbers, cm⁻¹: 50, 61, 82, 86, 103, 120, 121, 151, 155, 169, 184, 194, 203, 224, 231, 245, 249, 254, 259, 271, 281, 291, 308, 327, 340, 341, 352, 354, 368, 384, 400, 417, 434, 462, 490, 587, 621, 641, 650, 687, 689, 693, 698, 734, 769, 780, 790, 797, 827, 859, 860, 867, 888, 892, 907, 921, 943, 949, 996, 1005, 1038, 1040, 1068, 1084, 1094, 1125, 1146, 1189, 1208, 1225, 1242, 1249, 1257, 1270, 1289, 1293, 1305, 1327, 1334, 1368, 1370, 1383, 1397, 1410, 1414, 1418, 1424, 1453, 1458, 1464, 1468, 1470, 1478, 1479, 1488, 1492, 1501, 1503, 1509, 1516, 1522, 1528, 1667, 2287, 3024, 3025, 3028, 3032, 3035, 3040, 3043, 3052, 3061, 3062, 3075, 3077, 3099, 3102, 3105, 3107, 3110, 3112, 3116, 3119, 3121, 3123, 3126, 3128, 3132, 3137, 3489, 3583
Zero-point energy: 10.943 eV
Entropy at 298.15 K (vibrations below 60 cm^-1 counted as 60): 637.8 J/(mol K)
Rotational constants (GHz): 0.469, 0.312, 0.254

O=C(Oc1cccc2cccnc12)c1cocc1F, C14H8FNO3

Vibrational wavenumbers, cm⁻¹: 25, 29, 55, 75, 117, 163, 174, 192, 273, 295, 298, 337, 350, 428, 465, 472, 510, 553, 557, 585, 592, 611, 628, 644, 677, 730, 736, 763, 770, 798, 821, 826, 850, 864, 886, 899, 927, 969, 985, 1000, 1042, 1067, 1071, 1080, 1124, 1150, 1186, 1203, 1230, 1238, 1268, 1271, 1291, 1341, 1350, 1406, 1423, 1444, 1461, 1507, 1540, 1593, 1624, 1642, 1668, 1675, 1803, 3167, 3182, 3183, 3202, 3211, 3215, 3294, 3309
Zero-point energy: 5.232 eV
Entropy at 298.15 K (vibrations below 60 cm^-1 counted as 60): 503.8 J/(mol K)
Rotational constants (GHz): 0.824, 0.229, 0.206

CO[C@@H](CCO)N1CCC[C@H](C(C)=O)[C@@H]1C(=O)O, C12H21NO5

Vibrational wavenumbers, cm⁻¹: 41, 47, 53, 74, 95, 106, 113, 125, 144, 150, 164, 177, 183, 242, 276, 284, 290, 311, 331, 340, 352, 408, 449, 464, 480, 528, 550, 570, 603, 629, 634, 671, 724, 767, 797, 824, 868, 883, 904, 916, 937, 947, 968, 982, 994, 1016, 1052, 1075, 1101, 1104, 1119, 1145, 1156, 1165, 1168, 1186, 1196, 1208, 1221, 1228, 1244, 1260, 1272, 1306, 1322, 1328, 1346, 1366, 1377, 1384, 1387, 1394, 1398, 1404, 1412, 1426, 1434, 1464, 1474, 1480, 1484, 1490, 1493, 1499, 1508, 1512, 1514, 1516, 1762, 1798, 2910, 2990, 3008, 3014, 3031, 3035, 3046, 3052, 3057, 3080, 3089, 3096, 3105, 3113, 3118, 3144, 3145, 3153, 3163, 3690, 3752
Zero-point energy: 9.136 eV
Entropy at 298.15 K (vibrations below 60 cm^-1 counted as 60): 585.2 J/(mol K)
Rotational constants (GHz): 0.614, 0.330, 0.269

CO[C@@H](CCO)N1CCC[C@H](C(C)=O)[C@H]1C(=O)O, C12H21NO5

Vibrational wavenumbers, cm⁻¹: 36, 43, 45, 51, 69, 72, 105, 116, 129, 136, 148, 155, 167, 220, 238, 249, 261, 274, 305, 328, 340, 348, 400, 424, 497, 507, 532, 538, 584, 599, 611, 664, 673, 753, 801, 843, 864, 876, 918, 931, 944, 965, 977, 998, 1016, 1041, 1075, 1080, 1101, 1115, 1129, 1132, 1144, 1154, 1175, 1185, 1194, 1204, 1213, 1221, 1251, 1268, 1269, 1294, 1313, 1322, 1328, 1333, 1360, 1368, 1383, 1387, 1407, 1410, 1416, 1438, 1444, 1455, 1469, 1474, 1479, 1484, 1485, 1493, 1497, 1511, 1522, 1527, 1767, 1809, 2937, 2994, 3016, 3019, 3026, 3041, 3042, 3045, 3053, 3060, 3072, 3082, 3089, 3094, 3106, 3108, 3114, 3142, 3162, 3766, 3860
Zero-point energy: 9.095 eV
Entropy at 298.15 K (vibrations below 60 cm^-1 counted as 60): 607.3 J/(mol K)
Rotational constants (GHz): 0.641, 0.300, 0.251

C[C@@]1(OC(F)(F)F)C[C@H](S(C)(=O)=O)[C@@](S)([Si](C)(C)C)C1, C11H21F3O3S2Si

Vibrational wavenumbers, cm⁻¹: 25, 45, 50, 55, 61, 105, 117, 127, 131, 159, 166, 179, 184, 192, 195, 200, 205, 219, 226, 234, 246, 260, 272, 304, 322, 330, 351, 356, 369, 380, 410, 440, 466, 481, 523, 542, 559, 595, 634, 636, 642, 689, 699, 701, 712, 731, 759, 775, 777, 824, 850, 861, 864, 872, 887, 906, 935, 965, 975, 978, 990, 1006, 1031, 1073, 1081, 1131, 1161, 1182, 1186, 1224, 1237, 1239, 1286, 1286, 1289, 1292, 1295, 1300, 1320, 1352, 1359, 1364, 1368, 1424, 1455, 1457, 1464, 1465, 1470, 1471, 1475, 1478, 1485, 1490, 1499, 1512, 2690, 3022, 3027, 3028, 3031, 3044, 3048, 3061, 3083, 3100, 3104, 3107, 3115, 3117, 3124, 3127, 3143, 3147, 3151, 3167, 3182
Zero-point energy: 8.652 eV
Entropy at 298.15 K (vibrations below 60 cm^-1 counted as 60): 675.8 J/(mol K)
Rotational constants (GHz): 0.389, 0.190, 0.161

C[C@@H](c1ccnc(N(C)C)c1)[C@H]1CCC[C@H](B(O)O)CC1, C16H27BN2O2

Vibrational wavenumbers, cm⁻¹: 18, 26, 32, 44, 57, 81, 106, 120, 135, 144, 148, 181, 188, 222, 232, 237, 249, 262, 279, 303, 324, 332, 354, 394, 403, 414, 448, 463, 483, 508, 527, 545, 552, 568, 585, 620, 648, 684, 742, 754, 760, 811, 830, 831, 850, 859, 869, 895, 914, 937, 976, 984, 989, 1012, 1020, 1033, 1035, 1048, 1052, 1059, 1083, 1088, 1102, 1123, 1125, 1131, 1145, 1163, 1166, 1181, 1194, 1205, 1241, 1250, 1260, 1268, 1274, 1294, 1300, 1326, 1334, 1338, 1351, 1355, 1369, 1372, 1376, 1386, 1392, 1395, 1401, 1410, 1412, 1427, 1441, 1454, 1486, 1489, 1491, 1495, 1497, 1501, 1503, 1508, 1509, 1512, 1513, 1527, 1549, 1605, 1650, 2971, 2983, 2986, 2996, 2999, 3007, 3011, 3016, 3018, 3030, 3036, 3036, 3058, 3073, 3078, 3085, 3088, 3099, 3110, 3126, 3136, 3162, 3177, 3198, 3208, 3854, 3879
Zero-point energy: 11.503 eV
Entropy at 298.15 K (vibrations below 60 cm^-1 counted as 60): 639.4 J/(mol K)
Rotational constants (GHz): 0.507, 0.140, 0.124